Bonds broken and formed (computed, isolated molecules, 298.15 K, bond dissociation enthalpies in kcal/mol, from a machine-learned potential, ±0.5 kcal/mol)

c1ncc2n[nH]nc2n1 + CCl (chloromethane) -> C (methane) + Clc1ncc2n[nH]nc2n1: ΔH -4.8 kcal/mol
  broken: H-C in c1ncc2n[nH]nc2n1 109.6, C-Cl in CCl (chloromethane) 83.6
  formed: H-C in C (methane) 104.7, C-Cl in Clc1ncc2n[nH]nc2n1 93.3